# Electron affinities of radicals, computed (gas phase, 298.15 K, machine-learned potential, ±2 kJ/mol)

radical	anion	electron affinity (kJ/mol)
[CH2]S(=O)C1CCC(=O)N1	[CH2-]S(=O)C1CCC(=O)N1	220
CS(=O)[C]1CCC(=O)N1	CS(=O)[C-]1CCC(=O)N1	160
CS(=O)C1C[CH]C(=O)N1	CS(=O)C1C[CH-]C(=O)N1	192
N#C[CH]C1CCC(=O)N1	N#C[CH-]C1CCC(=O)N1	207
N#CCC1C[CH]C(=O)N1	N#CCC1C[CH-]C(=O)N1	179
N#CCC1CCC(=O)[N]1	N#CCC1CCC(=O)[N-]1	306
[NH]C(=O)C1CCC(=O)N1	[NH-]C(=O)C1CCC(=O)N1	332
NC(=O)[C]1CCC(=O)N1	NC(=O)[C-]1CCC(=O)N1	135
NC(=O)C1C[CH]C(=O)N1	NC(=O)C1C[CH-]C(=O)N1	180
NC(=O)C1CCC(=O)[N]1	NC(=O)C1CCC(=O)[N-]1	304
[NH]CC1CCC(=O)N1	[NH-]CC1CCC(=O)N1	132
NCC1C[CH]C(=O)N1	NCC1C[CH-]C(=O)N1	143
NCC1CCC(=O)[N]1	NCC1CCC(=O)[N-]1	270
O=C1[CH]CC(C(=O)O)N1	O=C1[CH-]CC(C(=O)O)N1	206
O=C1CC[C](C(=O)O)N1	O=C1CC[C-](C(=O)O)N1	153
[O]C(=O)C1CCC(=O)N1	O=C1CCC(C(=O)[O-])N1	390
O=C1CCC(C(=O)O)[N]1	O=C1CCC(C(=O)O)[N-]1	346
O=C1[CH]CC(CCO)N1	O=C1[CH-]CC(CCO)N1	152
O=C1CCC(CCO)[N]1	O=C1CCC(CCO)[N-]1	266